# Conformers (computed, gas phase, atoms numbered as in the SMILES, hydrogens last, ±0.1 kcal/mol)

## O=C(c1cnoc1)[C@@H]1CC[C@@H](NC(=O)[C@@H]2N[C@@H]3OCCC[C@@H]32)OC1

conformer: shape, ΔE (kcal/mol)
1: O1-C2-C3-C4 2°; O1-C2-C8-C9 26°; C10-C11-N12-C13 -138°; C11-N12-C13-O14 4°; N12-C13-C15-N16 5°; hydrogen bond N12-H···N16 2.18 Å, 0.00
2: O1-C2-C3-C4 -4°; O1-C2-C8-C9 100°; C10-C11-N12-C13 -82°; C11-N12-C13-O14 0°; N12-C13-C15-N16 1°, 0.60
3: O1-C2-C3-C4 176°; O1-C2-C8-C9 102°; C10-C11-N12-C13 -150°; C11-N12-C13-O14 16°; N12-C13-C15-N16 174°, 2.22
4: O1-C2-C3-C4 -170°; O1-C2-C8-C9 9°; C10-C11-N12-C13 32°; C11-N12-C13-O14 -3°; N12-C13-C15-N16 3°; hydrogen bond N12-H···N16 2.12 Å, 3.79
5: O1-C2-C3-C4 1°; O1-C2-C8-C9 -105°; C10-C11-N12-C13 -72°; C11-N12-C13-O14 13°; N12-C13-C15-N16 161°, 6.54

## O=C(c1cnoc1)[C@@H]1CC[C@@H](NC(=O)[C@@H]2N[C@@H]3OCCC[C@H]32)OC1

1: O1-C2-C3-C4 0°; O1-C2-C8-C9 91°; C10-C11-N12-C13 49°; C11-N12-C13-O14 -12°; N12-C13-C15-N16 8°; hydrogen bond N12-H···N16 2.18 Å, 0.00
2: O1-C2-C3-C4 3°; O1-C2-C8-C9 18°; C10-C11-N12-C13 -80°; C11-N12-C13-O14 1°; N12-C13-C15-N16 11°, 0.15
3: O1-C2-C3-C4 180°; O1-C2-C8-C9 101°; C10-C11-N12-C13 -78°; C11-N12-C13-O14 3°; N12-C13-C15-N16 11°, 0.25
4: O1-C2-C3-C4 -175°; O1-C2-C8-C9 14°; C10-C11-N12-C13 -144°; C11-N12-C13-O14 8°; N12-C13-C15-N16 15°; hydrogen bond N12-H···N16 2.20 Å, 0.91
5: O1-C2-C3-C4 -3°; O1-C2-C8-C9 98°; C10-C11-N12-C13 -82°; C11-N12-C13-O14 6°; N12-C13-C15-N16 -30°; C2 on C8 equatorial; N12 on C11 equatorial; N16 on C17 equatorial; C15 on C22 equatorial, 2.12

## O=C(c1cnoc1)[C@@H]1CC[C@@H](NC(=O)[C@H]2N[C@H]3OCCC[C@@H]23)OC1

1: O1-C2-C3-C4 172°; O1-C2-C8-C9 112°; C10-C11-N12-C13 -153°; C11-N12-C13-O14 15°; N12-C13-C15-N16 1°; hydrogen bond N12-H···N16 2.16 Å, 0.00
2: O1-C2-C3-C4 -177°; O1-C2-C8-C9 -108°; C10-C11-N12-C13 -68°; C11-N12-C13-O14 11°; N12-C13-C15-N16 2°, 0.09
3: O1-C2-C3-C4 175°; O1-C2-C8-C9 99°; C10-C11-N12-C13 41°; C11-N12-C13-O14 0°; N12-C13-C15-N16 -4°; hydrogen bond N12-H···N16 2.15 Å, 0.17
4: O1-C2-C3-C4 2°; O1-C2-C8-C9 24°; C10-C11-N12-C13 -148°; C11-N12-C13-O14 11°; N12-C13-C15-N16 31°, 2.36
5: O1-C2-C3-C4 -178°; O1-C2-C8-C9 -105°; C10-C11-N12-C13 -66°; C11-N12-C13-O14 11°; N12-C13-C15-N16 2°, 3.61

## O=C(c1cnoc1)N(C(=O)N(B(O)O)B(O)O)c1nnon1

1: O1-C2-C3-C4 -157°; O1-C2-N8-C9 31°; C2-N8-C9-O10 38°; N8-C9-N11-B12 -146°; C9-N11-B12-O13 -10°; hydrogen bond O13-H···O10 1.86 Å; hydrogen bond O17-H···O14 1.85 Å, 0.00
2: O1-C2-C3-C4 156°; O1-C2-N8-C9 144°; C2-N8-C9-O10 -8°; N8-C9-N11-B12 115°; C9-N11-B12-O13 178°; hydrogen bond O17-H···O13 1.93 Å, 3.52
3: O1-C2-C3-C4 145°; O1-C2-N8-C9 154°; C2-N8-C9-O10 166°; N8-C9-N11-B12 144°; C9-N11-B12-O13 -155°; hydrogen bond O14-H···O10 1.91 Å; hydrogen bond O16-H···O13 2.09 Å, 5.68
4: O1-C2-C3-C4 18°; O1-C2-N8-C9 -141°; C2-N8-C9-O10 11°; N8-C9-N11-B12 -128°; C9-N11-B12-O13 24°, 6.97
5: O1-C2-C3-C4 -13°; O1-C2-N8-C9 -48°; C2-N8-C9-O10 -38°; N8-C9-N11-B12 -51°; C9-N11-B12-O13 0°; hydrogen bond O14-H···O17 2.11 Å; hydrogen bond O16-H···O10 1.99 Å, 11.88

## O=C(c1cnoc1C[C@@H]1CCC[C@@H]2CCCC[C@@H]21)[C@H]1CS1

1: O1-C2-C3-C4 178°; O6-C7-C8-C9 58°; C7-C8-C9-C10 180°; O1-C2-C19-C20 9°; C8 on C9 equatorial; C14 on C13 equatorial; C17 on C18 axial; C12 on C13 axial; C9 on C18 equatorial, 0.00
2: O1-C2-C3-C4 5°; O6-C7-C8-C9 94°; C7-C8-C9-C10 -71°; O1-C2-C19-C20 8°; C8 on C9 equatorial; C14 on C13 equatorial; C17 on C18 axial; C12 on C13 axial; C9 on C18 equatorial, 1.18
3: O1-C2-C3-C4 165°; O6-C7-C8-C9 -74°; C7-C8-C9-C10 -65°; O1-C2-C19-C20 146°; C8 on C9 equatorial; C14 on C13 equatorial; C17 on C18 axial; C12 on C13 axial; C9 on C18 equatorial, 1.76
4: O1-C2-C3-C4 169°; O6-C7-C8-C9 -75°; C7-C8-C9-C10 -66°; O1-C2-C19-C20 147°; C8 on C9 equatorial; C14 on C13 equatorial; C17 on C18 axial; C12 on C13 axial; C9 on C18 equatorial, 1.77
5: O1-C2-C3-C4 171°; O6-C7-C8-C9 3°; C7-C8-C9-C10 -76°; O1-C2-C19-C20 143°; C8 on C9 equatorial; C14 on C13 equatorial; C17 on C18 axial; C12 on C13 axial; C9 on C18 equatorial, 3.36

## O=C(c1cnoc1C[C@@H]1CCC[C@@H]2CCCC[C@H]21)[C@@H]1CS1

1: O1-C2-C3-C4 176°; O6-C7-C8-C9 103°; C7-C8-C9-C10 -59°; O1-C2-C19-C20 -8°; C8 on C9 equatorial; C14 on C13 equatorial; C17 on C18 equatorial; C12 on C13 equatorial; C9 on C18 equatorial, 0.00
2: O1-C2-C3-C4 174°; O6-C7-C8-C9 84°; C7-C8-C9-C10 67°; O1-C2-C19-C20 -8°; C8 on C9 equatorial; C14 on C13 equatorial; C17 on C18 equatorial; C12 on C13 equatorial; C9 on C18 equatorial, 0.20
3: O1-C2-C3-C4 -5°; O6-C7-C8-C9 104°; C7-C8-C9-C10 -59°; O1-C2-C19-C20 4°; C8 on C9 equatorial; C14 on C13 equatorial; C17 on C18 equatorial; C12 on C13 equatorial; C9 on C18 equatorial, 0.46
4: O1-C2-C3-C4 175°; O6-C7-C8-C9 52°; C7-C8-C9-C10 -149°; O1-C2-C19-C20 -10°; C8 on C9 equatorial; C14 on C13 equatorial; C17 on C18 equatorial; C12 on C13 equatorial; C9 on C18 equatorial, 1.41
5: O1-C2-C3-C4 -165°; O6-C7-C8-C9 -118°; C7-C8-C9-C10 -148°; O1-C2-C19-C20 -145°; C8 on C9 equatorial; C14 on C13 equatorial; C17 on C18 equatorial; C12 on C13 equatorial; C9 on C18 equatorial, 1.81